# Computed enthalpies of isomers (gas phase, 298.15 K, ±0.6 kcal/mol)

## C10H14N2O

{"isomer": "CO[C@@H]1CCCc2cncnc2C1", "enthalpy_above_the_lowest_of_these_kcal_per_mol": 0.0}
{"isomer": "CC(=O)c1ccc(C(C)(C)C)nn1", "enthalpy_above_the_lowest_of_these_kcal_per_mol": 9.1}
{"isomer": "COc1[nH]c(C#N)cc1C(C)(C)C", "enthalpy_above_the_lowest_of_these_kcal_per_mol": 10.3}
{"isomer": "C#C[C@@]12NC[C@@H](C=C)C[C@@H]1NCO2", "enthalpy_above_the_lowest_of_these_kcal_per_mol": 57.5}

## C6H10N2O

{"isomer": "CCCC(=O)NCC#N", "enthalpy_above_the_lowest_of_these_kcal_per_mol": 0.0}
{"isomer": "Cc1cncn1CCO", "enthalpy_above_the_lowest_of_these_kcal_per_mol": 8.1}
{"isomer": "C=CC/C=N/CC(N)=O", "enthalpy_above_the_lowest_of_these_kcal_per_mol": 15.5}
{"isomer": "C=CC/N=C/CC(N)=O", "enthalpy_above_the_lowest_of_these_kcal_per_mol": 15.7}
{"isomer": "N#CC/C=C(\\O)CCN", "enthalpy_above_the_lowest_of_these_kcal_per_mol": 15.9}
{"isomer": "CCc1cc(OC)n[nH]1", "enthalpy_above_the_lowest_of_these_kcal_per_mol": 21.3}
{"isomer": "CC(C)CC(=O)C=[N+]=[N-]", "enthalpy_above_the_lowest_of_these_kcal_per_mol": 32.8}
{"isomer": "CCc1cc(CN)no1", "enthalpy_above_the_lowest_of_these_kcal_per_mol": 33.1}

## C13H21FN2OS

{"isomer": "C#CC[C@@]12CNCN[C@]1(S)CCC[C@@H]2[C@H](F)OC", "enthalpy_above_the_lowest_of_these_kcal_per_mol": 0.0}
{"isomer": "C#CN1C[C@@H](S[C@@H]2CCCO[C@H]2CF)C[C@H]1NC", "enthalpy_above_the_lowest_of_these_kcal_per_mol": 12.6}

## C7H8F3NO3

{"isomer": "CC(=O)NCOC(=O)/C=C/C(F)(F)F", "enthalpy_above_the_lowest_of_these_kcal_per_mol": 0.0}
{"isomer": "CC(=O)NCC(=O)C(=O)CC(F)(F)F", "enthalpy_above_the_lowest_of_these_kcal_per_mol": 0.7}
{"isomer": "CC(=O)NCC(=O)/C=C(\\O)C(F)(F)F", "enthalpy_above_the_lowest_of_these_kcal_per_mol": 1.3}
{"isomer": "CC(=O)N/C=C\\C(=O)COC(F)(F)F", "enthalpy_above_the_lowest_of_these_kcal_per_mol": 2.7}
{"isomer": "C=C[C@@H](O/C=C/C(N)=O)OC(F)(F)F", "enthalpy_above_the_lowest_of_these_kcal_per_mol": 26.6}